Reaction energies (calculated, isolated molecules, 298.15 K, ±0.7 kcal/mol)

reaction	type	reaction enthalpy (kcal/mol)
CC(C)c1sc(Cl)cc1[N+](=O)[O-] + O (water) ⇌ CC(C)c1ccc(Cl)s1 + O[N+](=O)[O-] (nitric acid)	reverse of the nitration of the aromatic ring with nitric acid	28.2
CC(C)c1cc(Cl)c(Cl)s1 + Cl (hydrogen chloride) ⇌ CC(C)c1ccc(Cl)s1 + ClCl (chlorine)	reverse of the chlorination of the aromatic ring	27.2
CCC (propane) + Cc1ccc(Cl)s1 ⇌ CC(C)c1ccc(Cl)s1 + C (methane)	reverse of the exchange of groups with methane	-4.4
CC(C)c1sc(Cl)cc1Cl + Cl (hydrogen chloride) ⇌ CC(C)c1ccc(Cl)s1 + ClCl (chlorine)	reverse of the chlorination of the aromatic ring	28.0
CC(C)c1cc([N+](=O)[O-])c(Cl)s1 + O (water) ⇌ CC(C)c1ccc(Cl)s1 + O[N+](=O)[O-] (nitric acid)	reverse of the nitration of the aromatic ring with nitric acid	25.3
CC(C)(Cl)c1ccc(Cl)s1 + Cl (hydrogen chloride) ⇌ CC(C)c1ccc(Cl)s1 + ClCl (chlorine)	reverse of the chlorination of a saturated carbon	30.8
CC(CCl)c1ccc(Cl)s1 + Cl (hydrogen chloride) ⇌ CC(C)c1ccc(Cl)s1 + ClCl (chlorine)	reverse of the chlorination of a saturated carbon	28.4
CC(C)(Cl)c1ccc(N)s1 + Cl (hydrogen chloride) ⇌ CC(C)c1ccc(N)s1 + ClCl (chlorine)	reverse of the chlorination of a saturated carbon	31.8
CC(C)c1cc([N+](=O)[O-])c(N)s1 + O (water) ⇌ CC(C)c1ccc(N)s1 + O[N+](=O)[O-] (nitric acid)	reverse of the nitration of the aromatic ring with nitric acid	35.8
CC(C)c1cc(Cl)c(N)s1 + Cl (hydrogen chloride) ⇌ CC(C)c1ccc(N)s1 + ClCl (chlorine)	reverse of the chlorination of the aromatic ring	29.6
CC(CCl)c1ccc(N)s1 + Cl (hydrogen chloride) ⇌ CC(C)c1ccc(N)s1 + ClCl (chlorine)	reverse of the chlorination of a saturated carbon	29.0
CC(C)c1sc(N)cc1[N+](=O)[O-] + O (water) ⇌ CC(C)c1ccc(N)s1 + O[N+](=O)[O-] (nitric acid)	reverse of the nitration of the aromatic ring with nitric acid	30.1
CC(C)c1sc(N)cc1Cl + Cl (hydrogen chloride) ⇌ CC(C)c1ccc(N)s1 + ClCl (chlorine)	reverse of the chlorination of the aromatic ring	29.0
CCC (propane) + Cc1ccc(N)s1 ⇌ CC(C)c1ccc(N)s1 + C (methane)	reverse of the exchange of groups with methane	-4.3
CC(C)c1cc([N+](=O)[O-])c(O)s1 + O (water) ⇌ CC(C)c1ccc(O)s1 + O[N+](=O)[O-] (nitric acid)	reverse of the nitration of the aromatic ring with nitric acid	36.9
CC(C)c1sc(O)cc1[N+](=O)[O-] + O (water) ⇌ CC(C)c1ccc(O)s1 + O[N+](=O)[O-] (nitric acid)	reverse of the nitration of the aromatic ring with nitric acid	29.7
CC(CCl)c1ccc(O)s1 + Cl (hydrogen chloride) ⇌ CC(C)c1ccc(O)s1 + ClCl (chlorine)	reverse of the chlorination of a saturated carbon	28.8
CC(C)c1sc(O)cc1Cl + Cl (hydrogen chloride) ⇌ CC(C)c1ccc(O)s1 + ClCl (chlorine)	reverse of the chlorination of the aromatic ring	28.7
CC(C)(Cl)c1ccc(O)s1 + Cl (hydrogen chloride) ⇌ CC(C)c1ccc(O)s1 + ClCl (chlorine)	reverse of the chlorination of a saturated carbon	31.4
CC (ethane) + CCc1ccc(O)s1 ⇌ CC(C)c1ccc(O)s1 + C (methane)	reverse of the exchange of groups with methane	-4.3
CC(C)c1cc(Cl)c(O)s1 + Cl (hydrogen chloride) ⇌ CC(C)c1ccc(O)s1 + ClCl (chlorine)	reverse of the chlorination of the aromatic ring	29.4
CCC (propane) + Cc1ccc(O)s1 ⇌ CC(C)c1ccc(O)s1 + C (methane)	reverse of the exchange of groups with methane	-4.3
CC (ethane) + CCc1ccc(S(C)(=O)=O)s1 ⇌ CC(C)c1ccc(S(C)(=O)=O)s1 + C (methane)	reverse of the exchange of groups with methane	-4.4
CC(C)c1sc(S(C)(=O)=O)cc1Cl + Cl (hydrogen chloride) ⇌ CC(C)c1ccc(S(C)(=O)=O)s1 + ClCl (chlorine)	reverse of the chlorination of the aromatic ring	27.9
CC(C)c1cc(Cl)c(S(C)(=O)=O)s1 + Cl (hydrogen chloride) ⇌ CC(C)c1ccc(S(C)(=O)=O)s1 + ClCl (chlorine)	reverse of the chlorination of the aromatic ring	26.0
CCC (propane) + Cc1ccc(S(C)(=O)=O)s1 ⇌ CC(C)c1ccc(S(C)(=O)=O)s1 + C (methane)	reverse of the exchange of groups with methane	-4.5
CC(C)c1ccc(S(=O)(=O)CCl)s1 + Cl (hydrogen chloride) ⇌ CC(C)c1ccc(S(C)(=O)=O)s1 + ClCl (chlorine)	reverse of the chlorination of a saturated carbon	23.0
CC(C)c1cc([N+](=O)[O-])c(S(C)(=O)=O)s1 + O (water) ⇌ CC(C)c1ccc(S(C)(=O)=O)s1 + O[N+](=O)[O-] (nitric acid)	reverse of the nitration of the aromatic ring with nitric acid	23.7
CC(C)c1sc(S(C)(=O)=O)cc1[N+](=O)[O-] + O (water) ⇌ CC(C)c1ccc(S(C)(=O)=O)s1 + O[N+](=O)[O-] (nitric acid)	reverse of the nitration of the aromatic ring with nitric acid	27.0
CC(C)(Cl)c1ccc(S(C)(=O)=O)s1 + Cl (hydrogen chloride) ⇌ CC(C)c1ccc(S(C)(=O)=O)s1 + ClCl (chlorine)	reverse of the chlorination of a saturated carbon	30.3
CC(C)c1cc([N+](=O)[O-])c([N+](=O)[O-])s1 + O (water) ⇌ CC(C)c1ccc([N+](=O)[O-])s1 + O[N+](=O)[O-] (nitric acid)	reverse of the nitration of the aromatic ring with nitric acid	18.1
CC(CCl)c1ccc([N+](=O)[O-])s1 + Cl (hydrogen chloride) ⇌ CC(C)c1ccc([N+](=O)[O-])s1 + ClCl (chlorine)	reverse of the chlorination of a saturated carbon	27.7
CC (ethane) + CCc1ccc([N+](=O)[O-])s1 ⇌ CC(C)c1ccc([N+](=O)[O-])s1 + C (methane)	reverse of the exchange of groups with methane	-4.4
CCC (propane) + Cc1ccc([N+](=O)[O-])s1 ⇌ CC(C)c1ccc([N+](=O)[O-])s1 + C (methane)	reverse of the exchange of groups with methane	-4.4
CC(C)c1sc([N+](=O)[O-])cc1[N+](=O)[O-] + O (water) ⇌ CC(C)c1ccc([N+](=O)[O-])s1 + O[N+](=O)[O-] (nitric acid)	reverse of the nitration of the aromatic ring with nitric acid	26.3
CC(C)c1ccc(N)s1 + 2 O (water) ⇌ CC(C)c1ccc([N+](=O)[O-])s1 + 3 [H][H] (hydrogen)	reverse of the reduction of the nitro group with hydrogen	107.9
CC(C)c1sc([N+](=O)[O-])cc1Cl + Cl (hydrogen chloride) ⇌ CC(C)c1ccc([N+](=O)[O-])s1 + ClCl (chlorine)	reverse of the chlorination of the aromatic ring	27.2
CC(C)(Cl)c1ccc([N+](=O)[O-])s1 + Cl (hydrogen chloride) ⇌ CC(C)c1ccc([N+](=O)[O-])s1 + ClCl (chlorine)	reverse of the chlorination of a saturated carbon	29.9
CC(C)c1ccc([Si](C)(C)CCl)s1 + Cl (hydrogen chloride) ⇌ CC(C)c1ccc([Si](C)(C)C)s1 + ClCl (chlorine)	reverse of the chlorination of a saturated carbon	25.9
CC(CCl)c1ccc([Si](C)(C)C)s1 + Cl (hydrogen chloride) ⇌ CC(C)c1ccc([Si](C)(C)C)s1 + ClCl (chlorine)	reverse of the chlorination of a saturated carbon	28.8
CC(C)c1cc(Cl)c([Si](C)(C)C)s1 + Cl (hydrogen chloride) ⇌ CC(C)c1ccc([Si](C)(C)C)s1 + ClCl (chlorine)	reverse of the chlorination of the aromatic ring	29.7
CC(C)c1cc([N+](=O)[O-])c([Si](C)(C)C)s1 + O (water) ⇌ CC(C)c1ccc([Si](C)(C)C)s1 + O[N+](=O)[O-] (nitric acid)	reverse of the nitration of the aromatic ring with nitric acid	32.0
CC(C)c1sc([Si](C)(C)C)cc1[N+](=O)[O-] + O (water) ⇌ CC(C)c1ccc([Si](C)(C)C)s1 + O[N+](=O)[O-] (nitric acid)	reverse of the nitration of the aromatic ring with nitric acid	29.9
CCC (propane) + Cc1ccc([Si](C)(C)C)s1 ⇌ CC(C)c1ccc([Si](C)(C)C)s1 + C (methane)	reverse of the exchange of groups with methane	-4.4
CC (ethane) + CCc1ccc([Si](C)(C)C)s1 ⇌ CC(C)c1ccc([Si](C)(C)C)s1 + C (methane)	reverse of the exchange of groups with methane	-4.5
CC(C)c1sc([Si](C)(C)C)cc1Cl + Cl (hydrogen chloride) ⇌ CC(C)c1ccc([Si](C)(C)C)s1 + ClCl (chlorine)	reverse of the chlorination of the aromatic ring	28.9
CC(C)c1cc([N+](=O)[O-])cs1 + O (water) ⇌ CC(C)c1cccs1 (2-isopropylthiophene) + O[N+](=O)[O-] (nitric acid)	reverse of the nitration of the aromatic ring with nitric acid	29.7
CC(CCl)c1cccs1 + Cl (hydrogen chloride) ⇌ CC(C)c1cccs1 (2-isopropylthiophene) + ClCl (chlorine)	reverse of the chlorination of a saturated carbon	28.7
CC (ethane) + CCc1cccs1 (2-ethylthiophene) ⇌ CC(C)c1cccs1 (2-isopropylthiophene) + C (methane)	reverse of the exchange of groups with methane	-4.3
CC(C)(Cl)c1cccs1 + Cl (hydrogen chloride) ⇌ CC(C)c1cccs1 (2-isopropylthiophene) + ClCl (chlorine)	reverse of the chlorination of a saturated carbon	31.0
CC(C)c1ccc(Cl)s1 + Cl (hydrogen chloride) ⇌ CC(C)c1cccs1 (2-isopropylthiophene) + ClCl (chlorine)	reverse of the chlorination of the aromatic ring	25.6
CC(C)c1ccc([N+](=O)[O-])s1 + O (water) ⇌ CC(C)c1cccs1 (2-isopropylthiophene) + O[N+](=O)[O-] (nitric acid)	reverse of the nitration of the aromatic ring with nitric acid	27.4
CC(C)c1sccc1Cl + Cl (hydrogen chloride) ⇌ CC(C)c1cccs1 (2-isopropylthiophene) + ClCl (chlorine)	reverse of the chlorination of the aromatic ring	28.5
CCc1ccc(-c2ccc(C(F)(F)F)cc2[N+](=O)[O-])s1 + O (water) ⇌ CCc1ccc(-c2ccc(C(F)(F)F)cc2)s1 + O[N+](=O)[O-] (nitric acid)	reverse of the nitration of the aromatic ring with nitric acid	23.4
CCc1ccc(-c2ccc(C(F)(F)F)c(Cl)c2)s1 + Cl (hydrogen chloride) ⇌ CCc1ccc(-c2ccc(C(F)(F)F)cc2)s1 + ClCl (chlorine)	reverse of the chlorination of the aromatic ring	26.2
CCc1sc(-c2ccc(C(F)(F)F)cc2)cc1Cl + Cl (hydrogen chloride) ⇌ CCc1ccc(-c2ccc(C(F)(F)F)cc2)s1 + ClCl (chlorine)	reverse of the chlorination of the aromatic ring	28.7
CCc1cc([N+](=O)[O-])c(-c2ccc(C(F)(F)F)cc2)s1 + O (water) ⇌ CCc1ccc(-c2ccc(C(F)(F)F)cc2)s1 + O[N+](=O)[O-] (nitric acid)	reverse of the nitration of the aromatic ring with nitric acid	25.8
CC(Cl)c1ccc(-c2ccc(C(F)(F)F)cc2)s1 + Cl (hydrogen chloride) ⇌ CCc1ccc(-c2ccc(C(F)(F)F)cc2)s1 + ClCl (chlorine)	reverse of the chlorination of a saturated carbon	29.4
CCc1ccc(-c2ccc(C)cc2)s1 + FC(F)F (fluoroform) ⇌ CCc1ccc(-c2ccc(C(F)(F)F)cc2)s1 + C (methane)	reverse of the exchange of groups with methane	-5.5
FC(F)(F)c1ccc(-c2ccc(CCCl)s2)cc1 + Cl (hydrogen chloride) ⇌ CCc1ccc(-c2ccc(C(F)(F)F)cc2)s1 + ClCl (chlorine)	reverse of the chlorination of a saturated carbon	28.3